**Vibrations, calculated (isolated molecules, harmonic)**

**C=C(C(=O)O)C(F)(F)c1c(F)cc(C(=O)C(C)C)c(Br)c1Cl, C14H11BrClF3O3**

Frequencies (harmonic, cm-1): 25, 27, 38, 40, 54, 62, 73, 102, 118, 126, 152, 180, 202, 211, 216, 225, 249, 257, 272, 276, 296, 308, 318, 341, 350, 374, 398, 416, 456, 468, 496, 562, 577, 593, 601, 605, 653, 661, 668, 700, 731, 758, 770, 824, 835, 880, 888, 901, 934, 964, 980, 1006, 1021, 1089, 1093, 1107, 1142, 1158, 1183, 1195, 1222, 1245, 1284, 1293, 1299, 1316, 1372, 1407, 1415, 1419, 1426, 1452, 1471, 1491, 1495, 1509, 1516, 1598, 1642, 1686, 1764, 1799, 3022, 3039, 3048, 3118, 3124, 3127, 3134, 3178, 3206, 3278, 3779
Zero-point energy: 594.4 kJ/mol
Entropy at 298.15 K (vibrations below 60 cm^-1 counted as 60): 657.3 J/(mol K)
Rotational constants (GHz): 0.342, 0.150, 0.129

**C=C(C(=O)O)C1(O/C=N/O)CC1, C7H9NO4**

Frequencies (harmonic, cm-1): 48, 70, 109, 147, 177, 189, 228, 252, 281, 308, 328, 352, 422, 451, 462, 563, 632, 691, 720, 748, 770, 809, 838, 855, 922, 946, 967, 976, 978, 1007, 1051, 1064, 1092, 1162, 1197, 1236, 1262, 1290, 1318, 1372, 1437, 1448, 1465, 1472, 1509, 1678, 1709, 1814, 3153, 3155, 3157, 3195, 3246, 3255, 3258, 3423, 3842
Zero-point energy: 421.7 kJ/mol
Entropy at 298.15 K (vibrations below 60 cm^-1 counted as 60): 444.5 J/(mol K)
Rotational constants (GHz): 1.179, 0.843, 0.651

**C=C(C(=O)O)C1(O/C=N\O)CC1, C7H9NO4**

Frequencies (harmonic, cm-1): 34, 37, 64, 114, 153, 175, 185, 276, 298, 333, 359, 394, 462, 482, 529, 566, 606, 634, 664, 703, 755, 791, 838, 872, 897, 930, 942, 960, 995, 998, 1037, 1059, 1087, 1134, 1184, 1194, 1228, 1284, 1341, 1351, 1398, 1432, 1450, 1461, 1511, 1678, 1730, 1790, 3152, 3158, 3164, 3230, 3244, 3257, 3265, 3778, 3850
Zero-point energy: 421.7 kJ/mol
Entropy at 298.15 K (vibrations below 60 cm^-1 counted as 60): 453.3 J/(mol K)
Rotational constants (GHz): 1.284, 0.678, 0.566

**C=C(C(=O)O)[C@@H]1CCC[C@@]2(C)CNc3ccncc3[C@@H]12, C16H20N2O2**

Frequencies (harmonic, cm-1): 44, 47, 70, 75, 97, 141, 170, 180, 206, 223, 241, 269, 301, 316, 326, 342, 356, 367, 404, 421, 437, 447, 486, 503, 519, 536, 571, 589, 601, 625, 645, 684, 702, 766, 783, 811, 819, 825, 832, 863, 887, 892, 923, 933, 946, 963, 969, 988, 992, 1002, 1024, 1059, 1067, 1075, 1106, 1115, 1139, 1158, 1168, 1195, 1201, 1219, 1235, 1236, 1257, 1277, 1281, 1298, 1321, 1326, 1340, 1343, 1351, 1365, 1377, 1388, 1392, 1394, 1416, 1425, 1450, 1455, 1483, 1494, 1500, 1502, 1505, 1510, 1522, 1560, 1625, 1651, 1678, 1787, 2999, 3012, 3016, 3018, 3030, 3035, 3055, 3057, 3063, 3077, 3084, 3100, 3127, 3150, 3164, 3164, 3184, 3259, 3646, 3781
Zero-point energy: 893.8 kJ/mol
Entropy at 298.15 K (vibrations below 60 cm^-1 counted as 60): 550.6 J/(mol K)
Rotational constants (GHz): 0.472, 0.385, 0.261

**C=C(C(=O)O)[C@@H]1CCC[C@]2(C)CNc3ccncc3[C@@H]12, C16H20N2O2**

Frequencies (harmonic, cm-1): 35, 50, 60, 90, 101, 140, 162, 180, 198, 202, 239, 257, 298, 310, 329, 356, 363, 377, 391, 434, 443, 456, 480, 497, 530, 534, 567, 585, 605, 623, 673, 684, 689, 752, 795, 814, 823, 824, 839, 852, 882, 893, 927, 932, 941, 964, 968, 985, 988, 1000, 1020, 1059, 1078, 1087, 1096, 1112, 1141, 1153, 1184, 1190, 1209, 1218, 1220, 1244, 1253, 1272, 1280, 1310, 1324, 1335, 1338, 1341, 1362, 1373, 1383, 1385, 1388, 1398, 1423, 1424, 1448, 1456, 1482, 1490, 1498, 1505, 1509, 1514, 1517, 1552, 1622, 1650, 1679, 1784, 2967, 3002, 3010, 3014, 3037, 3041, 3055, 3056, 3062, 3085, 3091, 3112, 3128, 3164, 3167, 3182, 3193, 3262, 3645, 3781
Zero-point energy: 894.1 kJ/mol
Entropy at 298.15 K (vibrations below 60 cm^-1 counted as 60): 552.9 J/(mol K)
Rotational constants (GHz): 0.474, 0.318, 0.219

**C=C(C(=O)O)c1ccccc1Br, C9H7BrO2**

Frequencies (harmonic, cm-1): 44, 68, 93, 116, 146, 243, 258, 305, 344, 400, 448, 473, 496, 593, 625, 637, 672, 710, 745, 760, 779, 826, 882, 886, 967, 983, 1001, 1048, 1060, 1134, 1142, 1176, 1178, 1268, 1301, 1310, 1397, 1432, 1470, 1509, 1610, 1637, 1680, 1803, 3159, 3187, 3196, 3208, 3216, 3260, 3774
Zero-point energy: 362.8 kJ/mol
Entropy at 298.15 K (vibrations below 60 cm^-1 counted as 60): 439.1 J/(mol K)
Rotational constants (GHz): 0.855, 0.674, 0.450